Calculated positions (Å) and forces (eV/Å, ±0.009), one bond to hydrogen stretched or pressed. Atoms in the order of the SMILES, hydrogens last

molecule	bond	relaxed length (Å)	length (Å)	force on H, away from its neighbour (eV/Å)	energy above the relaxed shape (eV)
CC/C=C/[C@H](C=O)[C@H]1CO1	C1–H11	1.090	1.004	3.650	0.144
CC(=O)N/C=C/OS(C)(=O)=O	C5–H16	1.078	1.402	-4.900	1.062
C=C[C@H](N/C=C\c1ccc(C#N)cc1)[S@](C)=O	C2–H20	1.084	1.408	-4.709	1.031

CC/C=C/[C@H](C=O)[C@H]1CO1

C1: at (1.714, 0.217, 3.010); force (-3.130, 0.349, 1.359)
C2: at (0.895, 1.226, 2.209); force (-0.087, 0.000, 0.038)
C3: at (0.765, 0.815, 0.777); force (0.023, -0.002, -0.006)
C4: at (-0.384, 0.523, 0.170); force (-0.002, -0.005, -0.003)
C5: at (-0.494, 0.080, -1.263); force (-0.017, -0.001, 0.004)
C6: at (-1.214, 1.155, -2.051); force (0.020, -0.008, 0.009)
O7: at (-2.272, 0.999, -2.608); force (-0.018, -0.004, -0.005)
C8: at (-1.186, -1.249, -1.395); force (-0.003, 0.015, 0.004)
C9: at (-0.847, -2.171, -2.471); force (0.011, 0.008, 0.006)
O10: at (-0.369, -2.389, -1.137); force (-0.007, -0.001, 0.008)
H11: at (2.632, 0.113, 2.618); force (3.336, -0.371, -1.433)
H12: at (1.824, 0.536, 4.045); force (-0.074, -0.002, 0.023)
H13: at (1.234, -0.761, 3.000); force (-0.066, 0.010, 0.040)
H14: at (-0.098, 1.341, 2.646); force (0.008, 0.008, -0.017)
H15: at (1.381, 2.203, 2.260); force (0.002, 0.007, 0.000)
H16: at (1.691, 0.716, 0.215); force (-0.010, 0.000, -0.001)
H17: at (-1.318, 0.600, 0.721); force (0.006, 0.001, -0.003)
H18: at (0.517, -0.005, -1.675); force (0.002, 0.005, -0.008)
H19: at (-0.703, 2.135, -2.065); force (0.004, 0.008, 0.002)
H20: at (-2.182, -1.305, -0.969); force (0.006, -0.003, -0.003)
H21: at (-1.583, -2.884, -2.816); force (-0.010, -0.013, -0.007)
H22: at (-0.085, -1.889, -3.186); force (0.003, -0.001, -0.004)

CC(=O)N/C=C/OS(C)(=O)=O

C1: at (3.377, -0.280, -1.647); force (-0.017, 0.014, -0.027)
C2: at (2.003, -0.572, -1.101); force (0.000, -0.088, 0.082)
O3: at (1.779, -1.495, -0.344); force (0.013, -0.004, 0.000)
N4: at (1.023, 0.301, -1.496); force (-0.178, 0.294, -0.139)
C5: at (-0.300, 0.296, -1.063); force (-2.185, 3.253, -1.535)
C6: at (-0.872, -0.598, -0.254); force (-0.323, 0.397, -0.141)
O7: at (-2.231, -0.439, 0.054); force (-0.002, -0.071, 0.036)
S8: at (-2.637, 0.652, 1.145); force (-0.007, -0.003, -0.008)
C9: at (-1.917, -0.005, 2.608); force (0.014, -0.012, -0.012)
O10: at (-1.996, 1.886, 0.840); force (-0.009, 0.045, 0.040)
O11: at (-4.050, 0.565, 1.224); force (-0.007, -0.007, 0.000)
H12: at (3.358, 0.344, -2.538); force (-0.002, -0.005, 0.008)
H13: at (3.955, 0.227, -0.876); force (0.007, 0.006, 0.009)
H14: at (3.866, -1.223, -1.871); force (-0.005, -0.002, 0.000)
H15: at (1.288, 1.050, -2.109); force (-0.012, -0.029, 0.010)
H16: at (-1.066, 1.372, -1.534); force (2.642, -3.770, 1.678)
H17: at (-0.405, -1.466, 0.170); force (0.083, -0.024, -0.012)
H18: at (-2.134, 0.699, 3.406); force (-0.007, 0.014, 0.015)
H19: at (-0.844, -0.088, 2.461); force (-0.002, 0.001, 0.002)
H20: at (-2.369, -0.970, 2.812); force (-0.002, -0.007, -0.003)

C=C[C@H](N/C=C\c1ccc(C#N)cc1)[S@](C)=O

C1: at (-2.329, -3.509, -1.470); force (0.344, -0.269, 0.035)
C2: at (-1.345, -3.038, -0.705); force (3.281, -2.154, 0.495)
C3: at (-1.413, -1.731, 0.005); force (0.398, -0.134, 0.077)
N4: at (-0.211, -0.945, -0.149); force (-0.055, 0.034, 0.044)
C5: at (0.171, -0.583, -1.430); force (0.012, 0.008, -0.029)
C6: at (0.947, 0.459, -1.785); force (-0.010, -0.012, -0.018)
C7: at (1.544, 1.467, -0.913); force (0.006, -0.027, 0.036)
C8: at (1.818, 2.737, -1.441); force (-0.009, 0.021, -0.036)
C9: at (2.374, 3.737, -0.665); force (0.026, 0.025, 0.019)
C10: at (2.685, 3.484, 0.674); force (-0.014, 0.006, -0.019)
C11: at (3.260, 4.516, 1.485); force (-0.008, -0.019, -0.016)
N12: at (3.727, 5.352, 2.137); force (0.009, 0.018, 0.015)
C13: at (2.443, 2.220, 1.213); force (0.006, 0.010, 0.001)
C14: at (1.884, 1.225, 0.426); force (-0.014, -0.038, 0.004)
S15: at (-1.474, -2.023, 1.827); force (0.015, -0.016, 0.044)
C16: at (-3.238, -2.335, 1.909); force (0.022, 0.007, -0.019)
O17: at (-1.244, -0.686, 2.434); force (-0.009, 0.003, -0.009)
H18: at (-2.252, -4.474, -1.950); force (-0.029, 0.027, 0.006)
H19: at (-3.232, -2.937, -1.638); force (0.009, 0.065, 0.023)
H20: at (-0.163, -3.778, -0.508); force (-3.938, 2.504, -0.629)
H21: at (-2.328, -1.183, -0.257); force (-0.020, -0.051, -0.060)
H22: at (-0.166, -0.211, 0.549); force (-0.004, -0.007, -0.009)
H23: at (-0.193, -1.245, -2.205); force (0.004, 0.002, 0.013)
H24: at (1.116, 0.583, -2.846); force (-0.005, 0.000, 0.014)
H25: at (1.579, 2.938, -2.477); force (0.003, -0.002, 0.012)
H26: at (2.572, 4.714, -1.083); force (-0.006, -0.020, 0.005)
H27: at (2.701, 2.019, 2.243); force (0.001, -0.004, 0.006)
H28: at (1.753, 0.240, 0.853); force (0.004, 0.029, -0.016)
H29: at (-3.482, -3.180, 1.268); force (-0.005, -0.009, -0.004)
H30: at (-3.760, -1.432, 1.601); force (-0.013, 0.006, -0.003)
H31: at (-3.470, -2.570, 2.943); force (-0.001, -0.001, 0.021)